Conformers (computed, isolated molecules, atoms numbered as in the SMILES, hydrogens last, from a machine-learned potential, ±0.1 kcal/mol):

CN(C)[C@@H]1CC[C@@H](/C(CN)=N/O)S1:

{"conformer": "1", "shape": "C1-N2-C4-C5 -172°; C6-C7-C8-C9 63°; C7-C8-C9-N10 106°; C8-C9-N10-H28 -60°; C8-N11-O12-H30 -179°", "delta_e_kcal_per_mol": 0.00}
{"conformer": "2", "shape": "C1-N2-C4-C5 57°; C6-C7-C8-C9 -178°; C7-C8-C9-N10 109°; C8-C9-N10-H28 -60°; C8-N11-O12-H30 -179°", "delta_e_kcal_per_mol": 0.88}
{"conformer": "3", "shape": "C1-N2-C4-C5 58°; C6-C7-C8-C9 58°; C7-C8-C9-N10 105°; C8-C9-N10-H28 59°; C8-N11-O12-H30 -179°", "delta_e_kcal_per_mol": 1.06}
{"conformer": "4", "shape": "C1-N2-C4-C5 62°; C6-C7-C8-C9 -177°; C7-C8-C9-N10 19°; C8-C9-N10-H28 169°; C8-N11-O12-H30 179°", "delta_e_kcal_per_mol": 1.63}
{"conformer": "5", "shape": "C1-N2-C4-C5 50°; C6-C7-C8-C9 64°; C7-C8-C9-N10 107°; C8-C9-N10-H28 56°; C8-N11-O12-H30 -179°", "delta_e_kcal_per_mol": 2.59}

CN(C)[C@@H]1CC[C@@H](/C(CN)=N\O)S1:

{"conformer": "1", "shape": "C1-N2-C4-C5 -172°; C6-C7-C8-C9 94°; C7-C8-C9-N10 -56°; C8-C9-N10-H28 -162°; C8-N11-O12-H30 -178°", "delta_e_kcal_per_mol": 0.00}
{"conformer": "2", "shape": "C1-N2-C4-C5 68°; C6-C7-C8-C9 31°; C7-C8-C9-N10 70°; C8-C9-N10-H28 63°; C8-N11-O12-H30 179°", "delta_e_kcal_per_mol": 0.47}
{"conformer": "3", "shape": "C1-N2-C4-C5 60°; C6-C7-C8-C9 92°; C7-C8-C9-N10 79°; C8-C9-N10-H28 -82°; C8-N11-O12-H30 -177°", "delta_e_kcal_per_mol": 1.48}
{"conformer": "4", "shape": "C1-N2-C4-C5 63°; C6-C7-C8-C9 39°; C7-C8-C9-N10 160°; C8-C9-N10-H28 160°; C8-N11-O12-H30 -177°", "delta_e_kcal_per_mol": 1.55}
{"conformer": "5", "shape": "C1-N2-C4-C5 60°; C6-C7-C8-C9 -121°; C7-C8-C9-N10 60°; C8-C9-N10-H28 -169°; C8-N11-O12-H30 177°", "delta_e_kcal_per_mol": 2.15}

CN(C)[C@@H]1CC[C@H](/C(CN)=N/O)S1:

{"conformer": "1", "shape": "C1-N2-C4-C5 -175°; C6-C7-C8-C9 -55°; C7-C8-C9-N10 102°; C8-C9-N10-H28 67°; C8-N11-O12-H30 -178°", "delta_e_kcal_per_mol": 0.00}
{"conformer": "2", "shape": "C1-N2-C4-C5 67°; C6-C7-C8-C9 177°; C7-C8-C9-N10 -102°; C8-C9-N10-H28 -69°; C8-N11-O12-H30 179°", "delta_e_kcal_per_mol": 0.15}
{"conformer": "3", "shape": "C1-N2-C4-C5 -176°; C6-C7-C8-C9 -177°; C7-C8-C9-N10 107°; C8-C9-N10-H28 -57°; C8-N11-O12-H30 -178°", "delta_e_kcal_per_mol": 0.63}
{"conformer": "4", "shape": "C1-N2-C4-C5 -60°; C6-C7-C8-C9 -56°; C7-C8-C9-N10 106°; C8-C9-N10-H28 68°; C8-N11-O12-H30 -178°", "delta_e_kcal_per_mol": 1.15}

CN(C)[C@@H]1CC[C@H](/C(CN)=N\O)S1:

{"conformer": "1", "shape": "C1-N2-C4-C5 56°; C6-C7-C8-C9 -88°; C7-C8-C9-N10 -83°; C8-C9-N10-H28 64°; C8-N11-O12-H30 178°", "delta_e_kcal_per_mol": 0.00}
{"conformer": "2", "shape": "C1-N2-C4-C5 57°; C6-C7-C8-C9 -100°; C7-C8-C9-N10 64°; C8-C9-N10-H28 -63°; C8-N11-O12-H30 177°", "delta_e_kcal_per_mol": 0.31}
{"conformer": "3", "shape": "C1-N2-C4-C5 57°; C6-C7-C8-C9 -43°; C7-C8-C9-N10 86°; C8-C9-N10-H28 -177°; C8-N11-O12-H30 178°", "delta_e_kcal_per_mol": 0.75}
{"conformer": "4", "shape": "C1-N2-C4-C5 176°; C6-C7-C8-C9 -84°; C7-C8-C9-N10 166°; C8-C9-N10-H28 -57°; C8-N11-O12-H30 178°", "delta_e_kcal_per_mol": 2.05}